Tautomers, calculated (isolated molecules, 298.15 K, from a machine-learned potential, ±1.9 kJ/mol)

| tautomer A | tautomer B | ΔH (A to B) (kJ/mol) | ΔG (A to B) (kJ/mol) |
| --- | --- | --- | --- |
| NCc1cc([N+](=O)[O-])[nH]n1 | NCc1cc([N+](=O)[O-])n[nH]1 | -7 | -6 |
| NCc1cc([N+](=O)[O-])[nH]n1 | NCC1=CC(=[N+]([O-])O)N=N1 | 103 | 104 |
| NCc1cc([N+](=O)[O-])[nH]n1 | NCC1=CC([N+](=O)[O-])N=N1 | 121 | 119 |